Electron affinities of radicals, computed (gas phase, 298.15 K, from a machine-learned potential, ±2 kJ/mol)

radical: anion; electron affinity (kJ/mol)
C=C(C)CC(=O)OC(C)C[CH]C(C)=O: C=C(C)CC(=O)OC(C)C[CH-]C(C)=O; 198.1
C=C(C)[CH]C(=O)OC(C)CCC(C)=O: C=C(C)[CH-]C(=O)OC(C)CCC(C)=O; 201.3
[CH2]C(=O)CCC(C)OC(=O)CC(=C)C: C=C(C)CC(=O)OC(C)CCC([CH2-])=O; 209.6
[O]Cc1cnc(C2CC2)nc1: [O-]Cc1cnc(C2CC2)nc1; 240.4
CC(=O)c1nsnc1[S]: CC(=O)c1nsnc1[S-]; 299.2